**Bond dissociation enthalpy by substituent (calculated, isolated molecules, 298.15 K, ±0.03 eV)**

substituent: molecule; product; bond dissociation enthalpy (eV)
methoxy: COc1cccc(C(=O)CNC(C)=O)c1; COc1[c]c(C(=O)CNC(C)=O)ccc1 + [H]; 4.858
amino: CC(=O)NCC(=O)c1cccc(N)c1; CC(=O)NCC(=O)c1[c]c(N)ccc1 + [H]; 4.903
chloro: CC(=O)NCC(=O)c1cccc(Cl)c1; CC(=O)NCC(=O)c1[c]c(Cl)ccc1 + [H]; 4.950
methylsulfonyl: CC(=O)NCC(=O)c1cccc(S(C)(=O)=O)c1; CC(=O)NCC(=O)c1[c]c(S(C)(=O)=O)ccc1 + [H]; 4.930
dimethylamino: CC(=O)NCC(=O)c1cccc(N(C)C)c1; CC(=O)NCC(=O)c1[c]c(N(C)C)ccc1 + [H]; 4.813
methoxycarbonyl: COC(=O)c1cccc(C(=O)CNC(C)=O)c1; COC(=O)c1[c]c(C(=O)CNC(C)=O)ccc1 + [H]; 4.908
tert-butyl: CC(=O)NCC(=O)c1cccc(C(C)(C)C)c1; CC(=O)NCC(=O)c1[c]c(C(C)(C)C)ccc1 + [H]; 4.801
cyano: CC(=O)NCC(=O)c1cccc(C#N)c1; CC(=O)NCC(=O)c1[c]c(C#N)ccc1 + [H]; 4.951
fluoro: CC(=O)NCC(=O)c1cccc(F)c1; CC(=O)NCC(=O)c1[c]c(F)ccc1 + [H]; 4.995
methyl: CC(=O)NCC(=O)c1cccc(C)c1; CC(=O)NCC(=O)c1[c]c(C)ccc1 + [H]; 4.858
hydroxy: CC(=O)NCC(=O)c1cccc(O)c1; CC(=O)NCC(=O)c1[c]c(O)ccc1 + [H]; 4.922
acetoxy: CC(=O)NCC(=O)c1cccc(OC(C)=O)c1; CC(=O)NCC(=O)c1[c]c(OC(C)=O)ccc1 + [H]; 4.899
aminomethyl: CC(=O)NCC(=O)c1cccc(CN)c1; CC(=O)NCC(=O)c1[c]c(CN)ccc1 + [H]; 4.907
methylthio: CSc1cccc(C(=O)CNC(C)=O)c1; CSc1[c]c(C(=O)CNC(C)=O)ccc1 + [H]; 4.916
H: CC(=O)NCC(=O)c1ccccc1; CC(=O)NCC(=O)c1[c]cccc1 + [H]; 4.864
isopropyl: CC(=O)NCC(=O)c1cccc(C(C)C)c1; CC(=O)NCC(=O)c1[c]c(C(C)C)ccc1 + [H]; 4.829
mercapto: CC(=O)NCC(=O)c1cccc(S)c1; CC(=O)NCC(=O)c1[c]c(S)ccc1 + [H]; 4.879
bromo: CC(=O)NCC(=O)c1cccc(Br)c1; CC(=O)NCC(=O)c1[c]c(Br)ccc1 + [H]; 4.927
acetamido: CC(=O)NCC(=O)c1cccc(NC(C)=O)c1; CC(=O)NCC(=O)c1[c]c(NC(C)=O)ccc1 + [H]; 4.819
cyclopropyl: CC(=O)NCC(=O)c1cccc(C2CC2)c1; CC(=O)NCC(=O)c1[c]c(C2CC2)ccc1 + [H]; 4.876